Computed conformers of N#Cc1ccncc1CN (isolated molecules, atoms numbered as in the SMILES, hydrogens last, from a machine-learned potential, ±0.1 kcal/mol)

{"conformer": "1", "shape": "C7-C8-C9-N10 109°; C8-C9-N10-H16 -52°", "relative_energy_kcal_per_mol": 0.00}
{"conformer": "2", "shape": "C7-C8-C9-N10 -96°; C8-C9-N10-H16 175°", "relative_energy_kcal_per_mol": 0.74}